Bond strengths (calculated, isolated molecules, 298.15 K, ±2 kJ/mol)

C=CC(=O)Cc1ccc(N)cc1

bond,radicals formed,bond dissociation enthalpy (kJ/mol)
C-C,[CH]=C + Nc1ccc(C[C]=O)cc1,398
C-C,C=C[C]=O + [CH2]c1ccc(N)cc1,294
C-C,[CH2]C(=O)C=C + Nc1cc[c]cc1,409
C-N,C=CC(=O)Cc1cc[c]cc1 + [NH2],436
C-H,[CH]=CC(=O)Cc1ccc(N)cc1 + [H],461
C-H,C=[C]C(=O)Cc1ccc(N)cc1 + [H],451
C-H,C=CC(=O)[CH]c1ccc(N)cc1 + [H],336
C-H,C=CC(=O)Cc1[c]cc(N)cc1 + [H],473
C-H,C=CC(=O)Cc1c[c]c(N)cc1 + [H],473
N-H,C=CC(=O)Cc1ccc([NH])cc1 + [H],378

C=CC(=O)Cc1ccc(OC)cc1

bond,radicals formed,bond dissociation enthalpy (kJ/mol)
C-C,[CH]=C + COc1ccc(C[C]=O)cc1,399
C-C,C=C[C]=O + [CH2]c1ccc(OC)cc1,296
C-C,[CH2]C(=O)C=C + COc1cc[c]cc1,409
C-O,C=CC(=O)Cc1cc[c]cc1 + C[O],426
C-O,C=CC(=O)Cc1ccc([O])cc1 + [CH3],269
C-H,[CH]=CC(=O)Cc1ccc(OC)cc1 + [H],463
C-H,C=[C]C(=O)Cc1ccc(OC)cc1 + [H],451
C-H,C=CC(=O)[CH]c1ccc(OC)cc1 + [H],340
C-H,C=CC(=O)Cc1[c]cc(OC)cc1 + [H],470
C-H,C=CC(=O)Cc1c[c]c(OC)cc1 + [H],471
C-H,[CH2]Oc1ccc(CC(=O)C=C)cc1 + [H],409

C=CC(=O)Cc1ccco1

bond,radicals formed,bond dissociation enthalpy (kJ/mol)
C-C,[CH]=C + O=[C]Cc1ccco1,401
C-C,C=C[C]=O + [CH2]c1ccco1,281
C-C,[CH2]C(=O)C=C + [c]1ccco1,441
C-H,[CH]=CC(=O)Cc1ccco1 + [H],463
C-H,C=[C]C(=O)Cc1ccco1 + [H],449
C-H,C=CC(=O)[CH]c1ccco1 + [H],325
C-H,C=CC(=O)Cc1[c]cco1 + [H],502
C-H,C=CC(=O)Cc1c[c]co1 + [H],502
C-H,C=CC(=O)Cc1cc[c]o1 + [H],502

C=CCC(=O)CC(C)C

bond,radicals formed,bond dissociation enthalpy (kJ/mol)
C-C,[CH]=C + [CH2]C(=O)CC(C)C,395
C-C,[CH2]C=C + CC(C)C[C]=O,287
C-C,C=CC[C]=O + [CH2]C(C)C,352
C-C,[CH2]C(=O)CC=C + C[CH]C,346
C-C,C=CCC(=O)C[CH]C + [CH3],371
C-H,[CH]=CCC(=O)CC(C)C + [H],465
C-H,C=[C]CC(=O)CC(C)C + [H],451
C-H,C=C[CH]C(=O)CC(C)C + [H],337
C-H,C=CCC(=O)[CH]C(C)C + [H],385
C-H,C=CCC(=O)C[C](C)C + [H],405
C-H,[CH2]C(C)CC(=O)CC=C + [H],427

C=CCC(=O)CC1CO1

bond,radicals formed,bond dissociation enthalpy (kJ/mol)
C-C,[CH]=C + [CH2]C(=O)CC1CO1,393
C-C,[CH2]C=C + O=[C]CC1CO1,290
C-C,C=CC[C]=O + [CH2]C1CO1,339
C-C,[CH2]C(=O)CC=C + [CH]1CO1,376
C-H,[CH]=CCC(=O)CC1CO1 + [H],467
C-H,C=[C]CC(=O)CC1CO1 + [H],454
C-H,C=C[CH]C(=O)CC1CO1 + [H],336
C-H,C=CCC(=O)[CH]C1CO1 + [H],379
C-H,C=CCC(=O)C[C]1CO1 + [H],428
C-H,C=CCC(=O)CC1[CH]O1 + [H],435

C=CCC(=O)CS

bond,radicals formed,bond dissociation enthalpy (kJ/mol)
C-C,[CH]=C + [CH2]C(=O)CS,395
C-C,[CH2]C=C + O=[C]CS,290
C-C,C=CC[C]=O + [CH2]S,322
C-S,[CH2]C(=O)CC=C + [SH],286
C-H,[CH]=CCC(=O)CS + [H],466
C-H,C=[C]CC(=O)CS + [H],453
C-H,C=C[CH]C(=O)CS + [H],336
C-H,C=CCC(=O)[CH]S + [H],341
S-H,C=CCC(=O)C[S] + [H],367

C=CCC(=O)Cc1ccc(N)cc1

bond,radicals formed,bond dissociation enthalpy (kJ/mol)
C-C,[CH]=C + [CH2]C(=O)Cc1ccc(N)cc1,395
C-C,[CH2]C=C + Nc1ccc(C[C]=O)cc1,290
C-C,C=CC[C]=O + [CH2]c1ccc(N)cc1,297
C-C,[CH2]C(=O)CC=C + Nc1cc[c]cc1,410
C-N,C=CCC(=O)Cc1cc[c]cc1 + [NH2],436
C-H,[CH]=CCC(=O)Cc1ccc(N)cc1 + [H],466
C-H,C=[C]CC(=O)Cc1ccc(N)cc1 + [H],452
C-H,C=C[CH]C(=O)Cc1ccc(N)cc1 + [H],337
C-H,C=CCC(=O)[CH]c1ccc(N)cc1 + [H],340
C-H,C=CCC(=O)Cc1[c]cc(N)cc1 + [H],471
C-H,C=CCC(=O)Cc1c[c]c(N)cc1 + [H],473
N-H,C=CCC(=O)Cc1ccc([NH])cc1 + [H],379

C=CCC(=O)Cc1ccccc1

bond,radicals formed,bond dissociation enthalpy (kJ/mol)
C-C,[CH]=C + [CH2]C(=O)Cc1ccccc1,395
C-C,[CH2]C=C + O=[C]Cc1ccccc1,290
C-C,C=CC[C]=O + [CH2]c1ccccc1,300
C-C,[CH2]C(=O)CC=C + [c]1ccccc1,406
C-H,[CH]=CCC(=O)Cc1ccccc1 + [H],466
C-H,C=[C]CC(=O)Cc1ccccc1 + [H],452
C-H,C=C[CH]C(=O)Cc1ccccc1 + [H],337
C-H,C=CCC(=O)[CH]c1ccccc1 + [H],351
C-H,C=CCC(=O)Cc1[c]cccc1 + [H],472
C-H,C=CCC(=O)Cc1c[c]ccc1 + [H],471
C-H,C=CCC(=O)Cc1cc[c]cc1 + [H],473